Acidities of COC(=O)c1ccc2nc(C(C)C)[nH]c2c1, computed (gas phase, 298.15 K, machine-learned potential, ±0.03 eV)

| ion formed | atom | deprotonation enthalpy (eV) |
| --- | --- | --- |
| COC(=O)c1ccc2nc(C(C)C)[n-]c2c1 | N | 14.487 |